Electron affinities of radicals (calculated, gas phase, 298.15 K, ±1.9 kJ/mol)

| radical | anion | electron affinity (kJ/mol) |
| --- | --- | --- |
| C1=N[N]C2=C1CC2 | c1n[n-]c2c1CC2 | 268 |
| C1=N[N]C2=C1OCC2 | c1n[n-]c2c1OCC2 | 228 |
| C1=NC2=C(CCN2)[N]1 | c1nc2c([n-]1)CCN2 | 169 |
| c1nc2c([nH]1)CC[N]2 | c1nc2c([nH]1)CC[N-]2 | 90 |
| C1=NC2=C([N]1)NC2 | c1nc2c([n-]1)NC2 | 205 |
| c1nc2c([nH]1)[N]C2 | c1nc2c([nH]1)[N-]C2 | 106 |
| C1=NC2=C([N]1)OCC2 | c1nc2c([n-]1)OCC2 | 200 |